Calculated electron affinities of radicals (isolated molecules, 298.15 K, ±0.5 kcal/mol)

radical,anion,electron affinity (kcal/mol)
C=CCC(=C=O)[CH]C#N,C=CCC(=C=O)[CH-]C#N,36.9
OCC([S])CO,OCC([S-])CO,67.1
Cc1ccc(F)cc1[S],Cc1ccc(F)cc1[S-],60.1
C#CCB[CH]C#N,C#CCB[CH-]C#N,72.1